Deprotonation enthalpies, computed (gas phase, 298.15 K, machine-learned potential, ±0.5 kcal/mol):

O=P(O)(O)OC=CF

| ion formed | atom | deprotonation enthalpy (kcal/mol) |
| --- | --- | --- |
| O=P([O-])(O)OC=CF | O | 319.9 |

C=NCCC#N

| ion formed | atom | deprotonation enthalpy (kcal/mol) |
| --- | --- | --- |
| C=NC[CH-]C#N | C | 369.0 |

O=C(O)CCSCCO

| ion formed | atom | deprotonation enthalpy (kcal/mol) |
| --- | --- | --- |
| O=C([O-])CCSCCO | O | 331.5 |
| O=C(O)[CH-]CSCCO | C | 352.1 |
| O=C(O)CCSCC[O-] | O | 361.3 |

NN1CCN(Cl)CC1

| ion formed | atom | deprotonation enthalpy (kcal/mol) |
| --- | --- | --- |
| [NH-]N1CCN(Cl)CC1 | N | 384.6 |

CC(=O)C1=CC(=O)OC1=O

| ion formed | atom | deprotonation enthalpy (kcal/mol) |
| --- | --- | --- |
| [CH2-]C(=O)C1=CC(=O)OC1=O | C | 340.7 |